Relaxed molecules, computed positions (Å). Atoms in the order of the SMILES, hydrogens last

## CC(C)CC(=O)C(=O)Cc1ccco1

Angles: C1–C2–C3 111°, C1–C2–C4 110°, C3–C2–C4 111°, C2–C4–C5 111°, C4–C5–O6 125°, C4–C5–C7 117°, O6–C5–C7 118°, C5–C7–O8 120°, C5–C7–C9 116°, O8–C7–C9 124°, C7–C9–C10 110°, C9–C10–C11 134°, C9–C10–O14 116°, C11–C10–O14 110°, C10–C11–C12 106°, C11–C12–C13 106°, C12–C13–O14 111°, C10–O14–C13 107°

28
CC(C)CC(=O)C(=O)Cc1ccco1
C 1.053 -0.741 -3.028
C 0.549 -0.252 -1.678
C 1.670 -0.243 -0.647
C -0.067 1.148 -1.835
C -0.687 1.615 -0.553
O -0.293 2.546 0.116
C -1.938 0.856 -0.079
O -2.709 0.403 -0.891
C -2.134 0.761 1.418
C -1.043 -0.044 2.028
C -0.054 0.233 2.912
C 0.692 -0.978 3.077
C 0.101 -1.894 2.273
O -0.959 -1.344 1.620
H 0.250 -0.770 -3.764
H 1.474 -1.742 -2.944
H 1.834 -0.078 -3.406
H -0.237 -0.931 -1.335
H 1.319 0.070 0.338
H 2.104 -1.237 -0.543
H 2.463 0.443 -0.953
H 0.694 1.870 -2.127
H -0.848 1.111 -2.597
H -3.111 0.318 1.602
H -2.093 1.763 1.842
H 0.125 1.187 3.378
H 1.548 -1.142 3.708
H 0.295 -2.928 2.064

## CC(=O)NCOCOCCN

Angles: C1–C2–O3 123°, C1–C2–N4 115°, O3–C2–N4 123°, C2–N4–C5 123°, N4–C5–O6 113°, C5–O6–C7 113°, O6–C7–O8 112°, C7–O8–C9 113°, O8–C9–C10 107°, C9–C10–N11 110°

25
CC(=O)NCOCOCCN
C 0.157 -2.703 -3.391
C -0.313 -1.822 -2.259
O -0.767 -0.710 -2.440
N -0.169 -2.367 -1.012
C -0.472 -1.650 0.195
O 0.676 -1.109 0.816
C 1.053 0.143 0.288
O 0.175 1.160 0.653
C 0.208 1.456 2.043
C -0.653 2.673 2.263
N -0.076 3.814 1.562
H -0.345 -2.396 -4.302
H -0.034 -3.756 -3.198
H 1.230 -2.567 -3.522
H 0.294 -3.254 -0.934
H -0.902 -2.337 0.917
H -1.183 -0.866 -0.057
H 1.053 0.125 -0.801
H 2.053 0.329 0.684
H -0.167 0.608 2.620
H 1.239 1.666 2.346
H -1.675 2.431 1.949
H -0.675 2.891 3.331
H -0.659 4.631 1.678
H -0.048 3.609 0.571